A distorted molecule, computed positions (Å) and forces (eV/Å, ±0.009). Atoms in the order of the SMILES, hydrogens last

**C#CC/N=C/C=O**

Energy above the relaxed shape: 3.055 eV

atom x y z Fx Fy Fz
C1 2.269 -1.558 1.323 2.493 -0.203 1.971
C2 1.174 -1.414 0.795 5.601 -0.859 2.720
C3 0.020 -1.189 0.128 -4.697 0.526 1.518
N4 -0.530 0.216 0.501 0.599 -1.890 -3.638
C5 -0.776 0.747 -0.660 0.536 1.604 0.835
C6 -1.237 2.091 -0.629 -3.824 8.302 -2.065
O7 -1.550 2.916 -1.737 2.106 -5.258 5.899
H8 3.340 -1.674 1.999 -3.985 0.382 -2.585
H9 0.072 -1.523 -0.880 -0.106 0.619 -1.214
H10 -0.784 -1.800 0.589 0.358 -0.114 -0.257
H11 -0.492 0.505 -1.676 0.029 -1.177 -0.020
H12 -1.482 2.664 0.491 0.889 -1.930 -3.165